Conformers, calculated (gas phase, atoms numbered as in the SMILES, hydrogens last, ±0.1 kcal/mol)

**CC(C)(C)[C@H]1C(=O)NC(=O)[C@H]1S**

| conformer | shape | energy above the lowest (kcal/mol) |
| --- | --- | --- |
| 1 | C1-C2-C5-C6 -174°; C9-C11-S12-H25 -52° | 0.00 |
| 2 | C1-C2-C5-C6 173°; C9-C11-S12-H25 -36° | 1.77 |
| 3 | C1-C2-C5-C6 70°; C9-C11-S12-H25 57° | 1.90 |
| 4 | C1-C2-C5-C6 -51°; C9-C11-S12-H25 -179° | 3.45 |
| 5 | C1-C2-C5-C6 171°; C9-C11-S12-H25 -170° | 3.80 |

**CC(C)(C)[C@H]1C(=O)NC(=O)[C@@H]1S**

| conformer | shape | energy above the lowest (kcal/mol) |
| --- | --- | --- |
| 1 | C1-C2-C5-C6 -53°; C9-C11-S12-H25 48° | 0.00 |
| 2 | C1-C2-C5-C6 -174°; C9-C11-S12-H25 -62° | 1.87 |

**C/C=C\S(C)(=O)=O**

| conformer | shape | energy above the lowest (kcal/mol) |
| --- | --- | --- |
| 1 | C2-C3-S4-C5 -81° | 0.00 |
| 2 | C2-C3-S4-C5 -180° | 1.30 |

**C=CO[C@H](C#CC)/C=C\CN**

| conformer | shape | energy above the lowest (kcal/mol) |
| --- | --- | --- |
| 1 | C1-C2-O3-C4 3°; C2-O3-C4-C5 -73°; O3-C4-C8-C9 -130°; C8-C9-C10-N11 127°; C9-C10-N11-H23 176° | 0.00 |
| 2 | C1-C2-O3-C4 3°; C2-O3-C4-C5 -73°; O3-C4-C8-C9 -129°; C8-C9-C10-N11 -120°; C9-C10-N11-H23 -177° | 0.30 |
| 3 | C1-C2-O3-C4 2°; C2-O3-C4-C5 -74°; O3-C4-C8-C9 -151°; C8-C9-C10-N11 -12°; C9-C10-N11-H23 -63° | 0.75 |
| 4 | C1-C2-O3-C4 -1°; C2-O3-C4-C5 -162°; O3-C4-C8-C9 -137°; C8-C9-C10-N11 -121°; C9-C10-N11-H23 -177° | 0.96 |
| 5 | C1-C2-O3-C4 -177°; C2-O3-C4-C5 -63°; O3-C4-C8-C9 -126°; C8-C9-C10-N11 121°; C9-C10-N11-H23 -55° | 1.60 |

**CC(=O)O[C@H](C)C1CC1**

| conformer | shape | energy above the lowest (kcal/mol) |
| --- | --- | --- |
| 1 | C1-C2-O4-C5 -178°; C2-O4-C5-C6 -145°; O4-C5-C7-C8 -85° | 0.00 |
| 2 | C1-C2-O4-C5 179°; C2-O4-C5-C6 -83°; O4-C5-C7-C8 -152° | 0.13 |
| 3 | C1-C2-O4-C5 179°; C2-O4-C5-C6 -83°; O4-C5-C7-C8 37° | 0.94 |
| 4 | C1-C2-O4-C5 179°; C2-O4-C5-C6 -82°; O4-C5-C7-C8 147° | 1.78 |
| 5 | C1-C2-O4-C5 179°; C2-O4-C5-C6 68°; O4-C5-C7-C8 -71° | 1.99 |

**CCO[C@]12CCCC[C@H](O)[C@H]1[C@H]2OC(F)(F)F**

| conformer | shape | energy above the lowest (kcal/mol) |
| --- | --- | --- |
| 1 | C1-C2-O3-C4 -172°; C2-O3-C4-C5 -73°; C8-C9-O10-H32 178°; C11-C12-O13-C14 161°; C12-O13-C14-F15 60° | 0.00 |
| 2 | C1-C2-O3-C4 -172°; C2-O3-C4-C5 -73°; C8-C9-O10-H32 62°; C11-C12-O13-C14 162°; C12-O13-C14-F15 180° | 0.76 |
| 3 | C1-C2-O3-C4 -58°; C2-O3-C4-C5 -57°; C8-C9-O10-H32 177°; C11-C12-O13-C14 -95°; C12-O13-C14-F15 -60° | 1.12 |
| 4 | C1-C2-O3-C4 -172°; C2-O3-C4-C5 -71°; C8-C9-O10-H32 64°; C11-C12-O13-C14 -96°; C12-O13-C14-F15 60° | 1.74 |
| 5 | C1-C2-O3-C4 118°; C2-O3-C4-C5 -71°; C8-C9-O10-H32 62°; C11-C12-O13-C14 163°; C12-O13-C14-F15 -59° | 2.08 |